# Computed electron affinities of radicals (isolated molecules, 298.15 K, ±0.5 kcal/mol)

radical: anion, electron affinity (kcal/mol)
N#CC=COCB([O])O: N#CC=COCB([O-])O, 89.6
N#C[CH]C=COCC(N)=O: N#C[CH-]C=COCC(N)=O, 45.0
N#CCC=CO[CH]C(N)=O: N#CCC=CO[CH-]C(N)=O, 38.6
N#CCC=COCC([NH])=O: N#CCC=COCC([NH-])=O, 79.9
N#C[CH]C=COCCCl: N#C[CH-]C=COCCCl, 38.5
N#C[CH]C=COCCF: N#C[CH-]C=COCCF, 35.4
N#C[CH]OC=CC(F)F: N#C[CH-]OC=CC(F)F, 46.2
N#C[CH]OC=CC1CO1: N#C[CH-]OC=CC1CO1, 40.9
N#C[CH]OC=Cc1ccc(F)cc1: N#C[CH-]OC=Cc1ccc(F)cc1, 41.7